Relaxed molecules, calculated positions (Å). Atoms in the order of the SMILES, hydrogens last

O=C[C@@H](F)CB(O)O

O1: at (0.30, -2.31, -1.06)
C2: at (0.87, -1.71, -0.18)
C3: at (0.12, -0.98, 0.91)
F4: at (1.04, -0.36, 1.75)
C5: at (-0.85, 0.05, 0.36)
B6: at (-0.16, 1.20, -0.47)
O7: at (-0.76, 2.39, -0.74)
O8: at (1.08, 0.97, -0.98)
H9: at (1.97, -1.66, -0.11)
H10: at (-0.40, -1.73, 1.51)
H11: at (-1.45, 0.45, 1.18)
H12: at (-1.54, -0.49, -0.30)
H13: at (-1.63, 2.49, -0.36)
H14: at (1.41, 1.71, -1.50)

Bonds of each atom but hydrogen, with their lengths:
O1: C2 1.21
C2: O1 1.21, C3 1.51, H9 1.10
C3: C2 1.51, F4 1.39, C5 1.52, H10 1.09
F4: C3 1.39
C5: C3 1.52, B6 1.58, H11 1.09, H12 1.10
B6: C5 1.58, O7 1.36, O8 1.36
O7: B6 1.36, H13 0.95
O8: B6 1.36, H14 0.96

Angles: O1–C2–C3 122°, C2–C3–F4 109°, C2–C3–C5 113°, F4–C3–C5 110°, C3–C5–B6 114°, C5–B6–O7 123°, C5–B6–O8 118°, O7–B6–O8 118°

C3 [C@@H]: H10, F4, C5 clockwise seen from C2

C/C(F)=C/c1ccc(C(F)(F)F)cc1

C1: at (-3.42, 1.37, 2.16)
C2: at (-2.30, 0.61, 1.57)
F3: at (-2.23, -0.65, 2.06)
C4: at (-1.42, 1.04, 0.66)
C5: at (-0.28, 0.33, 0.06)
C6: at (0.52, 1.06, -0.84)
C7: at (1.62, 0.48, -1.45)
C8: at (1.95, -0.84, -1.17)
C9: at (3.11, -1.47, -1.86)
F10: at (3.53, -2.58, -1.24)
F11: at (4.16, -0.64, -1.93)
F12: at (2.81, -1.82, -3.12)
C13: at (1.17, -1.58, -0.28)
C14: at (0.06, -1.00, 0.33)
H15: at (-3.45, 2.38, 1.76)
H16: at (-4.37, 0.87, 1.97)
H17: at (-3.29, 1.43, 3.25)
H18: at (-1.56, 2.06, 0.34)
H19: at (0.27, 2.09, -1.06)
H20: at (2.23, 1.05, -2.13)
H21: at (1.42, -2.60, -0.06)
H22: at (-0.53, -1.58, 1.01)

Bonds of each atom but hydrogen, with their lengths:
C1: C2 1.48, H15 1.09, H16 1.09, H17 1.10
C2: C1 1.48, F3 1.35, C4 1.34
F3: C2 1.35
C4: C2 1.34, C5 1.47, H18 1.08
C5: C4 1.47, C6 1.41, C14 1.40
C6: C5 1.41, C7 1.39, H19 1.08
C7: C6 1.39, C8 1.39, H20 1.08
C8: C7 1.39, C9 1.49, C13 1.40
C9: C8 1.49, F10 1.34, F11 1.34, F12 1.34
F10: C9 1.34
F11: C9 1.34
F12: C9 1.34
C13: C8 1.40, C14 1.39, H21 1.07
C14: C5 1.40, C13 1.39, H22 1.07

Angles: C1–C2–F3 112°, C1–C2–C4 127°, F3–C2–C4 121°, C2–C4–C5 129°, C4–C5–C6 117°, C4–C5–C14 125°, C6–C5–C14 119°, C5–C6–C7 121°, C6–C7–C8 120°, C7–C8–C9 120°, C7–C8–C13 120°, C9–C8–C13 120°, C8–C9–F10 112°, C8–C9–F11 112°, C8–C9–F12 112°, F10–C9–F11 107°, F10–C9–F12 107°, F11–C9–F12 107°, C8–C13–C14 120°, C5–C14–C13 120°

C2=C4 Z: F3 and C5 on the same side

Br/C=C\[C@@H]1C[C@@H]1Br

Br1: at (0.55, 2.58, 2.00)
C2: at (-0.90, 1.69, 1.20)
C3: at (-0.78, 0.63, 0.41)
C4: at (0.47, -0.02, 0.02)
C5: at (0.62, -0.55, -1.40)
C6: at (0.53, -1.50, -0.26)
Br7: at (-1.02, -2.61, -0.07)
H8: at (-1.85, 2.13, 1.46)
H9: at (-1.70, 0.21, 0.02)
H10: at (1.36, 0.38, 0.48)
H11: at (1.57, -0.44, -1.89)
H12: at (-0.25, -0.46, -2.03)
H13: at (1.41, -2.04, 0.05)

Bonds of each atom but hydrogen, with their lengths:
Br1: C2 1.88
C2: Br1 1.88, C3 1.33, H8 1.08
C3: C2 1.33, C4 1.46, H9 1.08
C4: C3 1.46, C5 1.52, C6 1.51, H10 1.08
C5: C4 1.52, C6 1.49, H11 1.07, H12 1.08
C6: C4 1.51, C5 1.49, Br7 1.92, H13 1.08
Br7: C6 1.92

Angles: Br1–C2–C3 124°, C2–C3–C4 126°, C3–C4–C5 119°, C3–C4–C6 121°, C5–C4–C6 59°, C4–C5–C6 60°, C4–C6–C5 61°, C4–C6–Br7 121°, C5–C6–Br7 120°

C2=C3 Z: Br1 and C4 on the same side

O=C(F)CCC(=O)c1ccc([N+](=O)[O-])cc1

O1: at (1.73, -1.43, -3.11)
C2: at (2.78, -1.11, -2.68)
F3: at (3.91, -1.73, -3.07)
C4: at (3.08, 0.00, -1.71)
C5: at (1.82, 0.55, -1.09)
C6: at (1.17, -0.47, -0.16)
O7: at (1.73, -1.51, 0.09)
C8: at (-0.16, -0.15, 0.44)
C9: at (-0.77, -1.12, 1.23)
C10: at (-2.00, -0.88, 1.82)
C11: at (-2.60, 0.34, 1.59)
N12: at (-3.91, 0.61, 2.21)
O13: at (-4.41, -0.28, 2.89)
O14: at (-4.42, 1.70, 2.01)
C15: at (-2.03, 1.33, 0.81)
C16: at (-0.79, 1.07, 0.23)
H17: at (3.61, 0.77, -2.27)
H18: at (3.77, -0.39, -0.96)
H19: at (1.10, 0.83, -1.86)
H20: at (2.04, 1.45, -0.51)
H21: at (-0.26, -2.07, 1.38)
H22: at (-2.49, -1.62, 2.43)
H23: at (-2.54, 2.27, 0.67)
H24: at (-0.34, 1.84, -0.38)

Bonds of each atom but hydrogen, with their lengths:
O1: C2 1.18
C2: O1 1.18, F3 1.35, C4 1.50
F3: C2 1.35
C4: C2 1.50, C5 1.51, H17 1.09, H18 1.09
C5: C4 1.51, C6 1.53, H19 1.09, H20 1.09
C6: C5 1.53, O7 1.21, C8 1.49
O7: C6 1.21
C8: C6 1.49, C9 1.39, C16 1.39
C9: C8 1.39, C10 1.39, H21 1.09
C10: C9 1.39, C11 1.38, H22 1.08
C11: C10 1.38, N12 1.47, C15 1.38
N12: C11 1.47, O13 1.23, O14 1.22
O13: N12 1.23
O14: N12 1.22
C15: C11 1.38, C16 1.39, H23 1.08
C16: C8 1.39, C15 1.39, H24 1.08

Angles: O1–C2–F3 121°, O1–C2–C4 128°, F3–C2–C4 111°, C2–C4–C5 112°, C4–C5–C6 111°, C5–C6–O7 120°, C5–C6–C8 119°, O7–C6–C8 121°, C6–C8–C9 118°, C6–C8–C16 122°, C9–C8–C16 120°, C8–C9–C10 121°, C9–C10–C11 118°, C10–C11–N12 119°, C10–C11–C15 123°, N12–C11–C15 118°, C11–N12–O13 118°, C11–N12–O14 118°, O13–N12–O14 125°, C11–C15–C16 118°, C8–C16–C15 120°